Tautomers (calculated, gas phase, 298.15 K, machine-learned potential, ±0.4 kcal/mol):

tautomer A	tautomer B	ΔH (A to B) (kcal/mol)	ΔG (A to B) (kcal/mol)
C=CCNC=CC(N)=O	C=CCNC=CC(=N)O	14.8	15.1
C=CCNC=CC(N)=O	C=CCN=CC=C(N)O	10.1	11.0
C=CCNC=CC(N)=O	C=CCN=CCC(N)=O	3.6	3.7
C=CCNC=CC(N)=O	C=CCN=CCC(=N)O	15.5	16.0
O=C(O)CNO	ONC=C(O)O	23.2	23.3
NCC([SiH3])=S	N=CC([SiH3])S	-6.2	-5.5
NCC([SiH3])=S	NC=C([SiH3])S	-11.6	-11.3
O=C(CB(O)O)OO	OOC(O)=CB(O)O	19.1	18.7
C=CNCC(=O)O	CC=NCC(=O)O	-3.8	-4.1
C=CNCC(=O)O	C=CNC=C(O)O	23.6	23.9
C=CNCC(=O)O	CC=NC=C(O)O	12.1	12.0
C#CCN=CC=CO	C#CCNC=CC=O	-1.2	-2.8
C#CCN=CC=CO	C#CCN=CCC=O	4.5	3.3